Conformers (computed, isolated molecules, atoms numbered as in the SMILES, hydrogens last, ±0.1 kcal/mol):

N[C@@]1([N+](=O)[O-])C[C@@H]2CCSC[C@H]21

{"conformer": "1", "shape": "H13-N1-C2-N3 -67°; N1-C2-N3-O4 166°; C6 on C7 equatorial; C2 on C12 equatorial", "relative_energy_kcal_per_mol": 0.00}
{"conformer": "2", "shape": "H13-N1-C2-N3 59°; N1-C2-N3-O4 180°; C6 on C7 equatorial; C2 on C12 equatorial", "relative_energy_kcal_per_mol": 0.01}
{"conformer": "3", "shape": "H13-N1-C2-N3 53°; N1-C2-N3-O4 173°", "relative_energy_kcal_per_mol": 2.93}
{"conformer": "4", "shape": "H13-N1-C2-N3 58°; N1-C2-N3-O4 94°", "relative_energy_kcal_per_mol": 3.66}
{"conformer": "5", "shape": "H13-N1-C2-N3 -169°; N1-C2-N3-O4 129°; C6 on C7 equatorial; C2 on C12 equatorial", "relative_energy_kcal_per_mol": 3.88}

N[C@@]1([N+](=O)[O-])Cc2ocnc2CN1

{"conformer": "1", "shape": "H14-N1-C2-N3 55°; N1-C2-N3-O4 98°", "relative_energy_kcal_per_mol": 0.00}
{"conformer": "2", "shape": "H14-N1-C2-N3 -63°; N1-C2-N3-O4 73°", "relative_energy_kcal_per_mol": 0.17}
{"conformer": "3", "shape": "H14-N1-C2-N3 -72°; N1-C2-N3-O4 -20°", "relative_energy_kcal_per_mol": 1.86}
{"conformer": "4", "shape": "H14-N1-C2-N3 -165°; N1-C2-N3-O4 109°", "relative_energy_kcal_per_mol": 3.51}
{"conformer": "5", "shape": "H14-N1-C2-N3 -67°; N1-C2-N3-O4 73°", "relative_energy_kcal_per_mol": 4.80}

N[C@@]1([N+](=O)[O-])S[C@@]1(O)S(=O)(=O)c1cnn[nH]1

{"conformer": "1", "shape": "H17-N1-C2-N3 -177°; N1-C2-N3-O4 31°; S6-C7-O8-H19 -64°; S6-C7-S9-O10 51°; C7-S9-C12-C13 -88°; hydrogen bond N1-H···O10 2.02 Å; hydrogen bond O8-H···O5 1.79 Å", "relative_energy_kcal_per_mol": 0.00}
{"conformer": "2", "shape": "H17-N1-C2-N3 -60°; N1-C2-N3-O4 143°; S6-C7-O8-H19 99°; S6-C7-S9-O10 -103°; C7-S9-C12-C13 -113°; hydrogen bond O8-H···O10 2.22 Å; hydrogen bond N16-H···N1 2.21 Å", "relative_energy_kcal_per_mol": 2.43}
{"conformer": "3", "shape": "H17-N1-C2-N3 175°; N1-C2-N3-O4 111°; S6-C7-O8-H19 67°; S6-C7-S9-O10 -87°; C7-S9-C12-C13 -71°; hydrogen bond N1-H···O11 2.09 Å", "relative_energy_kcal_per_mol": 4.47}

N[C@@]12C[C@@H]([C@H](O)c3cccc4cnnnc34)C[C@@H]1CCN2

{"conformer": "1", "shape": "H22-N1-C2-C3 -172°; C3-C4-C5-O6 61°; C4-C5-O6-H28 -14°; C4-C5-C7-C8 111°; hydrogen bond O6-H···N1 1.86 Å", "relative_energy_kcal_per_mol": 0.00}
{"conformer": "2", "shape": "H22-N1-C2-C3 -178°; C3-C4-C5-O6 -62°; C4-C5-O6-H28 -65°; C4-C5-C7-C8 -105°; hydrogen bond O6-H···N15 2.11 Å", "relative_energy_kcal_per_mol": 0.67}
{"conformer": "3", "shape": "H22-N1-C2-C3 -65°; C3-C4-C5-O6 -59°; C4-C5-O6-H28 -64°; C4-C5-C7-C8 -105°; hydrogen bond O6-H···N15 2.10 Å", "relative_energy_kcal_per_mol": 1.51}
{"conformer": "4", "shape": "H22-N1-C2-C3 60°; C3-C4-C5-O6 -169°; C4-C5-O6-H28 -77°; C4-C5-C7-C8 -92°; hydrogen bond O6-H···N15 1.98 Å", "relative_energy_kcal_per_mol": 2.20}
{"conformer": "5", "shape": "H22-N1-C2-C3 -172°; C3-C4-C5-O6 57°; C4-C5-O6-H28 66°; C4-C5-C7-C8 104°", "relative_energy_kcal_per_mol": 2.40}

N[C@@]12C[C@@H](Cl)C[C@H]1[C@H](Cl)CS2

{"conformer": "1", "shape": "H12-N1-C2-C3 96°", "relative_energy_kcal_per_mol": 0.00}
{"conformer": "2", "shape": "H12-N1-C2-C3 -46°", "relative_energy_kcal_per_mol": 1.56}

N[C@@]12C[C@H](Cl)C[C@@H]1[C@@H](Cl)CS2

{"conformer": "1", "shape": "H12-N1-C2-C3 -178°", "relative_energy_kcal_per_mol": 0.00}
{"conformer": "2", "shape": "H12-N1-C2-C3 176°", "relative_energy_kcal_per_mol": 0.96}
{"conformer": "3", "shape": "H12-N1-C2-C3 63°", "relative_energy_kcal_per_mol": 2.92}
{"conformer": "4", "shape": "H12-N1-C2-C3 -174°", "relative_energy_kcal_per_mol": 3.22}
{"conformer": "5", "shape": "H12-N1-C2-C3 174°", "relative_energy_kcal_per_mol": 3.43}